Computed electron affinities of radicals (isolated molecules, 298.15 K, machine-learned potential, ±2 kJ/mol):

radical                  anion                   electron affinity (kJ/mol)
C=CC1=CC(C(=O)OC)=N[N]1  C=Cc1cc(C(=O)OC)n[n-]1  320